Heats of reaction, calculated (isolated molecules, 298.15 K, from a machine-learned potential, ±0.8 kcal/mol)

reaction: heat of reaction (kcal/mol)
COCCC(=O)C(C)=O + C#N -> COCCC(=O)C(C)(O)C#N: -14.3
COCCC(=O)C(C)=O + O -> COCCC(O)(O)C(C)=O: -10.5
COc1ccc(CC(=O)C(C)=O)cc1 + O -> COc1ccc(CC(O)(O)C(C)=O)cc1: -8.8
COc1ccc(CC(=O)C(C)=O)cc1 + NO -> COc1ccc(CC(=O)C(C)=NO)cc1 + O: -14.5
CP(C)CC(=O)C(=O)COC(F)(F)F + CO -> COC(O)(COC(F)(F)F)C(=O)CP(C)C: -14.3
CP(C)CC(=O)C(=O)COC(F)(F)F + ClCl -> CP(CCl)CC(=O)C(=O)COC(F)(F)F + Cl: -25.2
CP(C)CC(=O)C(=O)C[N+](=O)[O-] + CN -> CN=C(CP(C)C)C(=O)C[N+](=O)[O-] + O: -5.9
CP(C)CC(=O)C(=O)C[N+](=O)[O-] + CO -> COC(O)(CP(C)C)C(=O)C[N+](=O)[O-]: -9.9
CP(C)CC(=O)C(=O)Cc1cccs1 + NO -> CP(C)CC(=NO)C(=O)Cc1cccs1 + O: -13.2
CP(C)CC(=O)C(=O)Cc1cccs1 + O[N+](=O)[O-] -> CP(C)CC(=O)C(=O)Cc1ccc([N+](=O)[O-])s1 + O: -26.2
CS(=O)(=O)CC(=O)C(=O)CC1CCC1 + [H][H] -> CS(=O)(=O)CC(=O)C(O)CC1CCC1: -19.9
CS(=O)(=O)CC(=O)C(=O)CC1CCC1 + NO -> CS(=O)(=O)CC(=NO)C(=O)CC1CCC1 + O: -14.9
CS(=O)(=O)CC(=O)C(=O)CS(C)(=O)=O + ClCl -> CS(=O)(=O)CC(=O)C(=O)C(Cl)S(C)(=O)=O + Cl: -22.2
CS(=O)(=O)CC(=O)C(=O)CS(C)(=O)=O + C -> CCS(C)(=O)=O + CS(=O)(=O)CC(=O)C=O: 10.5
CSCC(=O)C(C)=O + C -> CC(=O)C=O + CCSC: 11.0
CSCC(=O)C(C)=O + NO -> CSCC(=NO)C(C)=O + O: -13.4